Calculated geometry (isolated molecules, Å, at the energy minimum)

26
C12H9N3O2
O -1.70 -2.99 4.71
H 3.40 0.99 -3.27
N -0.09 0.37 -0.29
O -1.36 3.78 -3.90
C -1.20 -2.35 3.62
H 1.49 -2.52 1.58
H -2.54 -2.59 4.96
H 0.37 3.80 -4.95
C 2.39 1.22 -2.94
C 0.48 2.41 -3.27
C 0.57 0.92 -1.42
C -0.23 3.41 -4.11
C 1.87 0.59 -1.82
H 2.45 -0.13 -1.26
H -2.81 -0.93 3.42
H -1.82 0.17 1.43
C -1.87 -1.28 3.02
C -1.32 -0.66 1.90
C -0.11 -1.12 1.39
H -1.14 2.14 -1.89
C 0.01 -2.81 3.11
N 0.53 -0.57 0.26
H 0.50 -3.64 3.59
C 0.55 -2.19 1.99
C -0.14 1.85 -2.16
N 1.72 2.11 -3.67
SMILES: O=Cc1cc(/N=N/c2ccc(O)cc2)ccn1

21
C7H8F6
C 1.39 0.08 1.67
C -0.94 0.68 -1.27
F 2.54 0.68 1.37
H -2.12 -1.04 -0.67
F 1.61 -1.24 1.66
H 0.15 1.58 0.97
C 0.49 0.44 -0.76
C 1.05 -0.86 -1.31
H 1.18 1.21 -1.11
F 1.02 -0.85 -2.65
C -1.06 -0.20 1.03
H -1.57 0.25 1.88
F 1.09 0.41 2.94
C 0.27 0.52 0.76
H -1.13 1.76 -1.22
F 0.35 -1.94 -0.91
H -2.79 0.49 -0.13
C -1.86 -0.06 -0.28
H -1.08 0.37 -2.30
F 2.32 -1.05 -0.95
H -0.88 -1.24 1.27
SMILES: FC(F)(F)[C@@H]1CCC[C@@H]1C(F)(F)F